Reaction enthalpies from bond strengths (computed, isolated molecules, 298.15 K, bond dissociation enthalpies in kcal/mol, from a machine-learned potential, ±0.6 kcal/mol)

C=CC(C)CCCc1ccccc1 + CCl (chloromethane) → C (methane) + C=CC(C)CC(Cl)Cc1ccccc1
Broken: H-C in C=CC(C)CCCc1ccccc1 99.2, C-Cl in CCl (chloromethane) 83.6
Formed: H-C in C (methane) 104.7, C-Cl in C=CC(C)CC(Cl)Cc1ccccc1 86.1
ΔH = 182.8 - 190.8 = -8.0 kcal/mol